## Enthalpies of isomers, computed (isolated molecules, 298.15 K)

### C12H21NOS (±0.2 kcal/mol)

| isomer | ΔH relative to the lowest isomer listed (kcal/mol) |
| --- | --- |
| CC(=O)N[C@]12CCCCC[C@@H]1CCSC2 | 0.0 |
| CC(=O)N[C@]12CCCCC[C@H]1CCSC2 | 0.5 |

### C13H14O2S (±0.7 kcal/mol)

| isomer | ΔH relative to the lowest isomer listed (kcal/mol) |
| --- | --- |
| OC(O)(Cc1ccccc1)Cc1cccs1 | 0.0 |
| CCOCOc1cccc2c(S)cccc12 | 13.4 |
| OC[C@H](COc1ccccc1)c1cccs1 | 21.5 |
| C=C[C@H](OC(C)=O)S/C=C/c1ccccc1 | 25.4 |
| C[S@](=O)[C@@H]1C=C[C@H](Oc2ccccc2)C=C1 | 50.9 |

### C8H7N (±0.4 kcal/mol)

| isomer | ΔH relative to the lowest isomer listed (kcal/mol) |
| --- | --- |
| c1ccc2c[nH]cc2c1 | 0.0 |
| C#Cc1ccccc1N | 27.0 |
| 3-propargylpyridine (C#CCc1cccnc1) | 38.8 |
| C#CCC1=C[C@H]1CC#N | 96.8 |

### C10H13ClO3 (±0.2 kcal/mol)

| isomer | ΔH relative to the lowest isomer listed (kcal/mol) |
| --- | --- |
| OC[C@H](O)[C@@H](O)Cc1ccc(Cl)cc1 | 0.0 |
| OC[C@H](O)[C@H](O)Cc1ccc(Cl)cc1 | 1.1 |

### C5H8BrNO2 (±0.19 kcal/mol)

| isomer | ΔH relative to the lowest isomer listed (kcal/mol) |
| --- | --- |
| C/N=C(\Br)CC(=O)OC | 0.0 |
| C/N=C(/Br)CC(=O)OC | 6.1 |

### C10H12F3N (±0.6 kcal/mol)

| isomer | ΔH relative to the lowest isomer listed (kcal/mol) |
| --- | --- |
| CC(C)(CC(F)(F)F)c1ccccn1 | 0.0 |
| CC(C)(CC(F)(F)F)c1cccnc1 | 4.5 |